**Bond strengths, computed (gas phase, 298.15 K, machine-learned potential, ±2 kJ/mol)**

COc1ccc2nc(N)[nH]c2c1:

bond: radicals formed | bond dissociation enthalpy (kJ/mol)
- C-O: methyl radical ([CH3]) + Nc1nc2ccc([O])cc2[nH]1 | 245.8
- N-H: COc1ccc2c(c1)[N]C(N)=N2 + hydrogen atom ([H]) | 344.0
- N-H: COc1ccc2nc([NH])[nH]c2c1 + hydrogen atom ([H]) | 351.9
- C-H: [CH2]Oc1ccc2nc(N)[nH]c2c1 + hydrogen atom ([H]) | 405.5
- C-O: methoxy radical (C[O]) + Nc1nc2cc[c]cc2[nH]1 | 421.5
- C-N: COc1ccc2n[c][nH]c2c1 + amino radical ([NH2]) | 464.3
- C-H: COc1[c]cc2nc(N)[nH]c2c1 + hydrogen atom ([H]) | 471.7
- C-H: COc1[c]c2[nH]c(N)nc2cc1 + hydrogen atom ([H]) | 474.9
- C-H: COc1c[c]c2nc(N)[nH]c2c1 + hydrogen atom ([H]) | 478.1

Fc1cc(Cc2ccccc2)on1:

- C-H: Fc1cc([CH]c2ccccc2)on1 + hydrogen atom ([H]) | 344.2
- C-C: [CH2]c1cc(F)no1 + phenyl radical ([c]1ccccc1) | 381.0
- C-C: Fc1c[c]on1 + benzyl radical ([CH2]c1ccccc1) | 420.4
- C-H: Fc1cc(Cc2c[c]ccc2)on1 + hydrogen atom ([H]) | 472.4
- C-H: Fc1cc(Cc2[c]cccc2)on1 + hydrogen atom ([H]) | 472.8
- C-H: Fc1cc(Cc2cc[c]cc2)on1 + hydrogen atom ([H]) | 473.3
- C-H: Fc1[c]c(Cc2ccccc2)on1 + hydrogen atom ([H]) | 515.3
- C-F: fluorine atom ([F]) + [c]1cc(Cc2ccccc2)on1 | 533.3

C#CCC(C)CC(C)(C)C:

- C-C: C#C[CH2] + C[CH]CC(C)(C)C | 316.0
- C-C: C#CCC([CH2])C + tert-butyl radical (C[C](C)C) | 353.0
- C-C: C#CCC(C)C[C](C)C + methyl radical ([CH3]) | 354.0
- C-C: C#CC[CH]C + [CH2]C(C)(C)C | 364.2
- C-C: C#CC[CH]CC(C)(C)C + methyl radical ([CH3]) | 365.9
- C-H: C#C[CH]C(C)CC(C)(C)C + hydrogen atom ([H]) | 371.7
- C-H: C#CC[C](C)CC(C)(C)C + hydrogen atom ([H]) | 400.1
- C-H: C#CCC(C)[CH]C(C)(C)C + hydrogen atom ([H]) | 410.1
- C-H: C#CCC([CH2])CC(C)(C)C + hydrogen atom ([H]) | 423.9
- C-H: C#CCC(C)CC([CH2])(C)C + hydrogen atom ([H]) | 425.7
- C-C: [C]#C + [CH2]C(C)CC(C)(C)C | 525.8
- C-H: [C]#CCC(C)CC(C)(C)C + hydrogen atom ([H]) | 556.9

CC(C)(C)c1ccc2cccc(C3CC3)c2c1:

- C-C: methyl radical ([CH3]) + C[C](C)c1ccc2cccc(C3CC3)c2c1 | 315.2
- C-H: CC(C)(C)c1ccc2cccc([C]3CC3)c2c1 + hydrogen atom ([H]) | 398.6
- C-C: tert-butyl radical (C[C](C)C) + [c]1ccc2cccc(C3CC3)c2c1 | 413.8
- C-H: [CH2]C(C)(C)c1ccc2cccc(C3CC3)c2c1 + hydrogen atom ([H]) | 426.8
- C-H: CC(C)(C)c1ccc2cccc(C3[CH]C3)c2c1 + hydrogen atom ([H]) | 455.3
- C-H: CC(C)(C)c1[c]c2c(C3CC3)cccc2cc1 + hydrogen atom ([H]) | 465.2
- C-H: CC(C)(C)c1[c]cc2cccc(C3CC3)c2c1 + hydrogen atom ([H]) | 465.8
- C-C: CC(C)(C)c1ccc2ccc[c]c2c1 + [CH]1CC1 | 470.4
- C-H: CC(C)(C)c1ccc2cc[c]c(C3CC3)c2c1 + hydrogen atom ([H]) | 470.7
- C-H: CC(C)(C)c1ccc2c[c]cc(C3CC3)c2c1 + hydrogen atom ([H]) | 471.0
- C-H: CC(C)(C)c1c[c]c2cccc(C3CC3)c2c1 + hydrogen atom ([H]) | 471.2
- C-H: CC(C)(C)c1ccc2[c]ccc(C3CC3)c2c1 + hydrogen atom ([H]) | 473.3

CC(=O)OCNC(=O)C(N)C1CC1:

- C-N: CC(=O)OCNC(=O)[CH]C1CC1 + amino radical ([NH2]) | 330.9
- C-H: CC(=O)OCNC(=O)[C](N)C1CC1 + hydrogen atom ([H]) | 335.5
- C-C: CC(=O)OCN[C]=O + N[CH]C1CC1 | 345.5
- C-O: CC([O])=O + [CH2]NC(=O)C(N)C1CC1 | 356.2
- C-C: CC(=O)OCNC(=O)[CH]N + [CH]1CC1 | 357.5
- C-C: methyl radical ([CH3]) + NC(C(=O)NCO[C]=O)C1CC1 | 395.0
- C-H: CC(=O)O[CH]NC(=O)C(N)C1CC1 + hydrogen atom ([H]) | 410.1
- C-H: [CH2]C(=O)OCNC(=O)C(N)C1CC1 + hydrogen atom ([H]) | 415.9
- C-O: acetyl radical (C[C]=O) + NC(C(=O)NC[O])C1CC1 | 419.5
- C-N: CC(=O)OC[NH] + NC([C]=O)C1CC1 | 421.2
- C-N: [CH2]OC(C)=O + [NH]C(=O)C(N)C1CC1 | 423.7
- N-H: CC(=O)OCNC(=O)C([NH])C1CC1 + hydrogen atom ([H]) | 423.9
- C-H: CC(=O)OCNC(=O)C(N)[C]1CC1 + hydrogen atom ([H]) | 450.1
- C-H: CC(=O)OCNC(=O)C(N)C1[CH]C1 + hydrogen atom ([H]) | 456.4
- N-H: CC(=O)OC[N]C(=O)C(N)C1CC1 + hydrogen atom ([H]) | 470.1

O=[N+]([O-])c1ccc(CN=C=S)cc1:

- C-N: [CH2]c1ccc([N+](=O)[O-])cc1 + [N]=C=S | 247.1
- C-N: O=[N+][O-] + S=C=NCc1cc[c]cc1 | 305.2
- C-H: O=[N+]([O-])c1ccc([CH]N=C=S)cc1 + hydrogen atom ([H]) | 328.5
- C-C: O=[N+]([O-])c1cc[c]cc1 + [CH2]N=C=S | 387.0
- C-H: O=[N+]([O-])c1c[c]c(CN=C=S)cc1 + hydrogen atom ([H]) | 475.4
- C-H: O=[N+]([O-])c1[c]cc(CN=C=S)cc1 + hydrogen atom ([H]) | 484.5